Bonds broken and formed, computed (isolated molecules, 298.15 K, bond dissociation enthalpies in kJ/mol, ±2 kJ/mol):

CC(CS)c1ccccc1 + Br -> Brc1ccccc1 + CCCS; broken C-C in CC(CS)c1ccccc1 421.1, Br-H in Br 364.7; formed C-Br in Brc1ccccc1 343.3, C-H in CCCS 408.4; ΔH 785.8 - 751.7 = 34.1 kJ/mol

CC(CCC=O)C(N)=O + O -> CO + NC(=O)CCCC=O; broken C-C in CC(CCC=O)C(N)=O 350.8, O-H in O 496.4; formed C-O in CO 384.1, C-H in NC(=O)CCCC=O 393.4; ΔH 847.2 - 777.5 = 69.7 kJ/mol

CC(=O)OC(CO)C[N+](=O)[O-] + OO -> CC(=O)OC(O)C[N+](=O)[O-] + OCO; broken C-C in CC(=O)OC(CO)C[N+](=O)[O-] 359.1, O-O in OO 209.5; formed C-O in CC(=O)OC(O)C[N+](=O)[O-] 420.8, C-O in OCO 412.8; ΔH 568.6 - 833.6 = -265.0 kJ/mol

O=C=C(C[SiH3])c1cccs1 + Cl -> O=C=C(C[SiH3])c1sccc1Cl + [H][H]; broken C-H in O=C=C(C[SiH3])c1cccs1 483.7, Cl-H in Cl 431.1; formed C-Cl in O=C=C(C[SiH3])c1sccc1Cl 413.8, H-H in [H][H] 435.4; ΔH 914.8 - 849.2 = 65.6 kJ/mol

CC(C=O)CC=O + CCl -> CC(=O)CC(C)C=O + Cl; broken C-H in CC(C=O)CC=O 376.0, C-Cl in CCl 349.7; formed C-C in CC(=O)CC(C)C=O 359.1, H-Cl in Cl 431.1; ΔH 725.7 - 790.2 = -64.5 kJ/mol